Conformers of OB(O)BCc1ccc(F)cc1 (calculated, gas phase, atoms numbered as in the SMILES, hydrogens last, ±0.004 eV)

conformer: shape | relative energy (eV)
1: H13-O1-B2-O3 0°; O1-B2-O3-H14 -180°; O1-B2-B4-C5 8°; B2-B4-C5-C6 90°; B4-C5-C6-C7 88° | 0.000
2: H13-O1-B2-O3 -1°; O1-B2-O3-H14 180°; O1-B2-B4-C5 23°; B2-B4-C5-C6 87°; B4-C5-C6-C7 -88° | 0.002
3: H13-O1-B2-O3 -180°; O1-B2-O3-H14 -179°; O1-B2-B4-C5 -73°; B2-B4-C5-C6 88°; B4-C5-C6-C7 79° | 0.093
4: H13-O1-B2-O3 -2°; O1-B2-O3-H14 -3°; O1-B2-B4-C5 -150°; B2-B4-C5-C6 -95°; B4-C5-C6-C7 91° | 0.166
5: H13-O1-B2-O3 0°; O1-B2-O3-H14 -1°; O1-B2-B4-C5 -177°; B2-B4-C5-C6 -91°; B4-C5-C6-C7 91° | 0.167